# Calculated conformers (gas phase, atoms numbered as in the SMILES, hydrogens last, ±0.1 kcal/mol)

## CC(C)[C@@H]1C[C@@H](C(C)(C)C)C(=O)O1

conformer	shape	relative energy (kcal/mol)
1	C1-C2-C4-C5 -62°; C5-C6-C7-C8 177°	0.00
2	C1-C2-C4-C5 -73°; C5-C6-C7-C8 -170°	0.32
3	C1-C2-C4-C5 -64°; C5-C6-C7-C8 177°	0.74

## CC(C)[C@@H]1C[C@H](C(C)(C)C)C(=O)O1

conformer	shape	relative energy (kcal/mol)
1	C1-C2-C4-C5 177°; C5-C6-C7-C8 170°	0.00
2	C1-C2-C4-C5 61°; C5-C6-C7-C8 170°	0.64
3	C1-C2-C4-C5 62°; C5-C6-C7-C8 -69°	0.81

## O=C(c1nc(F)cs1)C1CCCC1

conformer	shape	relative energy (kcal/mol)
1	O1-C2-C3-N4 -178°; O1-C2-C9-C10 15°	0.00
2	O1-C2-C3-N4 -178°; O1-C2-C9-C10 19°	0.09
3	O1-C2-C3-N4 178°; O1-C2-C9-C10 96°	0.13
4	O1-C2-C3-N4 -180°; O1-C2-C9-C10 115°	1.04
5	O1-C2-C3-N4 5°; O1-C2-C9-C10 14°	5.06